Calculated proton affinities (isolated molecules, 298.15 K, ±0.6 kcal/mol)

COC(=O)C(O)C(=O)OCC(=O)O:

ion formed,atom,proton affinity (kcal/mol)
COC(=[OH+])C(O)C(=O)OCC(=O)O,O,206.9
COC(=O)C(O)C(=O)OCC(O)=[OH+],O,203.6
COC(=O)C(O)C(=[OH+])OCC(=O)O,O,201.5
COC(=O)C([OH2+])C(=O)OCC(=O)O,O,200.6
C[OH+]C(=O)C(O)C(=O)OCC(=O)O,O,192.0
COC(=O)C(O)C(=O)[OH+]CC(=O)O,O,184.1

O=C1OC(C(F)(F)F)CC1CO:

ion formed,atom,proton affinity (kcal/mol)
OCC1CC(C(F)(F)F)OC1=[OH+],O,199.5